Enthalpies of isomers, calculated (gas phase, 298.15 K)

C19H33NSSi (±0.014 eV):

isomer,ΔH relative to the lowest isomer listed (eV)
CC(C)[C@@H]1SCC[C@]1(CCCc1ccccc1)[Si](C)(C)CN,0.093
CC(C)[C@@H]1SCC[C@@]1(CCCc1ccccc1)[Si](C)(C)CN,0.000

C13H27NSSi (±0.03 eV):

isomer,ΔH relative to the lowest isomer listed (eV)
C[C@@H]([C@@H]1CCNC1)[C@@]1([Si](C)(C)C)CCSC1,0.279
CN[C@@H]1CCC[C@H]2CSCC[C@]21[Si](C)(C)C,0.000

C7H15N (±0.008 eV):

isomer,ΔH relative to the lowest isomer listed (eV)
CC(C)(C)C/C=C/N,0.026
CC(C)(C)C/C=C\N,0.000

C11H19NO2 (±0.01 eV):

isomer,ΔH relative to the lowest isomer listed (eV)
NC(=O)[C@@H]1CC[C@H](CO)[C@@H](C2CC2)C1,0.107
NC(=O)[C@@H]1CC[C@H](CO)[C@H](C2CC2)C1,0.107
NC(=O)[C@@H]1CC[C@@H](CO)[C@@H](C2CC2)C1,0.080
NC(=O)[C@@H]1CC[C@@H](CO)[C@H](C2CC2)C1,0.000

C11H17NO (±0.02 eV):

isomer,ΔH relative to the lowest isomer listed (eV)
CC(=O)N/C=C(/C1CCC1)C1CC1,1.529
C=CC[C@@H]1C=CCC[C@H]1NC(C)=O,0.335
C=C(C)[C@@H]1CCC=C[C@H]1NC(C)=O,0.187
CC(C)(C)[C@H]1C=C[C@@H](C(N)=O)C=C1,0.000

C9H17BO3 (±0.01 eV):

isomer,ΔH relative to the lowest isomer listed (eV)
C=C[C@@H](COC)C[C@H](C=C)B(O)O,0.042
C=C[C@@H](COC)C[C@@H](C=C)B(O)O,0.000